# Calculated torsional energies of C=C=CC(=C)C (isolated molecules, the rest relaxed at each angle, atoms numbered as in the SMILES, hydrogens last, ±0.1 kcal/mol)

C2-C3-C4-C5 angle (degrees): torsional energy (kcal/mol)
0: 2.9
30: 3.0
60: 4.2
90: 5.9
120: 5.0
150: 1.6
180: 0.0
210: 1.6
240: 5.0
270: 5.9
300: 4.2
330: 3.0